# Calculated deprotonation enthalpies of CC(OS(C)(=O)=O)C(N)=O (isolated molecules, 298.15 K, machine-learned potential, ±0.5 kcal/mol)

ion formed: atom; deprotonation enthalpy (kcal/mol)
- CC(OS(C)(=O)=O)C([NH-])=O: N; 345.1
- [CH2-]S(=O)(=O)OC(C)C(N)=O: C; 352.2
- C[C-](OS(C)(=O)=O)C(N)=O: C; 358.8